Computed isomers of C11H22N2O2 (gas phase, 298.15 K, ±3 kJ/mol)

isomer,ΔH relative to the lowest isomer listed (kJ/mol)
C[C@@H]([C@H]1CNC[C@H]([N+](=O)[O-])C1)C(C)(C)C,216
CC(C)(C)[C@@H]1CC[C@@H](CN)C[C@H]1[N+](=O)[O-],188
CN(C)[C@@H]1CC[C@@]2([C@H](N)O)OCC[C@H]2C1,25
CCO[C@@H]1CC[C@@](NC(C)=O)(N(C)C)C1,0